**Calculated bonds broken and formed (gas phase, 298.15 K, bond dissociation enthalpies in kJ/mol, machine-learned potential, ±2 kJ/mol)**

CC(C)CCCC(F)(F)F + Cl -> CC(C)(Cl)CCCC(F)(F)F + [H][H]: ΔH 45.1 kJ/mol
  broken: C-H in CC(C)CCCC(F)(F)F 405.3, Cl-H in Cl 431.1
  formed: C-Cl in CC(C)(Cl)CCCC(F)(F)F 355.9, H-H in [H][H] 435.4

CC(C)CCCCN + F -> NF + CCCCC(C)C: ΔH 211.4 kJ/mol
  broken: N-C in CC(C)CCCCN 356.9, F-H in F 570.3
  formed: N-F in NF 291.8, C-H in CCCCC(C)C 424.0